Distorted molecules, computed positions (Å), relaxed positions (Å), forces (kJ/mol/Å, ±0.9) and work on the way back, half of force times distance (kJ/mol). Atoms in the order of the SMILES, hydrogens last

# Nc1ccc(/C=C\[C@@H]2C[C@@H]2[N+](=O)[O-])cc1

27
positions, relaxed positions, forces, work
N 3.383 -2.471 -2.021 3.329 -2.478 -1.996 -460.2 -180.9 213.0 15.7
C 2.583 -1.475 -1.344 2.617 -1.467 -1.350 278.2 75.5 -151.8 5.5
C 1.499 -1.764 -0.568 1.498 -1.769 -0.572 -121.4 -102.9 49.1 0.2
C 0.731 -0.762 0.028 0.755 -0.759 0.020 207.1 56.0 -134.1 3.1
C 1.113 0.567 -0.170 1.098 0.587 -0.146 -215.5 88.9 110.2 3.8
C 0.334 1.707 0.461 0.345 1.682 0.479 15.2 -134.3 -46.1 1.3
C -0.999 1.781 0.632 -0.983 1.763 0.643 58.1 -0.5 8.7 0.5
C -1.952 0.794 0.095 -1.953 0.784 0.109 -94.6 44.0 156.1 0.9
C -3.418 1.044 0.203 -3.426 1.037 0.213 10.1 48.3 133.6 0.5
C -2.844 -0.090 1.018 -2.829 -0.069 1.017 59.9 247.7 32.9 3.0
N -2.687 0.112 2.481 -2.680 0.104 2.460 2.2 -166.6 -144.9 2.2
O -2.469 -0.898 3.129 -2.462 -0.913 3.105 7.4 -45.5 20.5 0.1
O -2.751 1.213 2.925 -2.751 1.231 2.926 -14.0 198.5 72.5 1.8
C 2.205 0.870 -0.943 2.236 0.875 -0.906 170.2 38.3 -41.4 2.0
C 2.994 -0.115 -1.511 2.978 -0.127 -1.508 -206.0 -151.8 84.0 2.7
H 3.276 -3.404 -1.548 3.267 -3.378 -1.552 34.3 139.7 -87.4 1.8
H 4.292 -2.265 -2.194 4.282 -2.240 -2.213 284.0 91.0 -33.9 0.0
H 1.191 -2.806 -0.433 1.217 -2.804 -0.420 21.0 31.4 -0.3 0.3
H -0.044 -1.011 0.668 -0.081 -1.024 0.652 -136.2 -38.5 98.1 2.0
H 0.954 2.497 0.824 0.939 2.521 0.827 17.6 53.0 19.2 0.5
H -1.399 2.626 1.182 -1.390 2.623 1.157 -2.5 -9.0 -12.9 0.2
H -1.641 0.261 -0.741 -1.613 0.230 -0.755 57.9 -79.6 -125.8 2.9
H -3.723 1.933 0.795 -3.721 1.911 0.774 24.1 -77.8 -54.9 1.5
H -4.056 0.747 -0.587 -4.070 0.749 -0.604 -46.7 -9.4 -60.4 0.8
H -2.994 -1.087 0.783 -2.989 -1.105 0.775 -23.3 -151.3 -32.9 1.4
H 2.558 1.897 -1.027 2.539 1.907 -1.033 -33.7 -7.9 -4.3 0.3
H 3.831 0.083 -2.105 3.846 0.126 -2.103 106.5 43.9 -66.5 1.7

Sum of the work: 56.9 kJ/mol. Energy above the relaxed shape: 56.4 kJ/mol

# O=C(OC[SiH3])OCS

16
positions, relaxed positions, forces, work
O -0.494 1.175 -0.214 -0.508 1.155 -0.078 -442.9 654.3 781.4 49.7
C -0.041 0.247 -0.654 -0.131 0.230 -0.751 -69.8 -395.4 -450.3 28.3
O -0.545 -1.025 -0.711 -0.526 -1.033 -0.643 115.4 129.1 119.9 4.7
C -1.394 -1.288 0.372 -1.480 -1.281 0.417 -303.5 75.1 308.0 20.2
Si -0.664 -1.466 2.158 -0.605 -1.610 2.059 196.5 -416.9 -201.2 45.8
O 0.624 0.498 -1.690 0.756 0.301 -1.747 402.7 -792.9 -511.7 119.3
C 1.339 1.529 -2.071 1.312 1.603 -1.937 59.5 388.1 183.2 25.8
S 2.436 2.146 -0.708 2.550 2.056 -0.716 321.6 -62.3 -282.4 22.3
H -1.925 -2.203 0.076 -2.036 -2.157 0.089 -6.8 46.2 31.4 1.6
H -2.241 -0.420 0.783 -2.166 -0.439 0.492 185.3 -174.6 -235.6 42.9
H 0.199 -0.366 2.397 0.279 -0.481 2.391 55.0 80.3 39.2 -2.5
H -1.490 -1.914 3.259 -1.639 -1.779 3.099 -77.9 46.8 16.0 7.7
H 0.211 -2.992 1.976 0.188 -2.847 1.945 -86.5 237.7 39.7 17.6
H 0.514 2.231 -2.037 0.518 2.341 -1.956 64.9 167.7 -152.0 3.2
H 2.062 1.442 -2.946 1.815 1.554 -2.896 -157.2 -30.1 99.0 20.2
H 1.678 2.347 0.249 1.671 2.388 0.236 -256.6 46.8 215.3 0.5

Sum of the work: 407.2 kJ/mol. Energy above the relaxed shape: 429.1 kJ/mol

# C#CCOCOCCC#N

19
positions, relaxed positions, forces, work
C 1.657 3.531 0.132 1.657 3.531 0.132 -1.4 -1.7 0.8 0.0
C 0.969 2.630 0.541 0.969 2.630 0.541 1.4 1.6 -1.6 0.0
C 0.139 1.525 1.026 0.139 1.525 1.026 -1.4 -0.3 0.5 0.0
O 0.899 0.347 1.278 0.899 0.347 1.278 -0.6 -1.8 -0.6 0.0
C 1.425 -0.228 0.118 1.425 -0.228 0.118 2.4 5.3 -3.2 0.0
O 0.430 -0.738 -0.729 0.430 -0.738 -0.729 12.1 3.4 8.7 0.0
C -0.256 -1.843 -0.175 -0.256 -1.843 -0.175 -21.7 -11.2 -90.7 0.0
C -1.540 -2.007 -1.029 -1.557 -1.998 -0.943 -129.1 41.9 550.1 24.9
C -2.418 -0.832 -0.745 -2.418 -0.832 -0.745 43.8 -48.4 -67.9 0.0
N -3.075 0.100 -0.555 -3.075 0.100 -0.555 0.3 -3.4 12.8 0.0
H 2.257 4.333 -0.221 2.257 4.333 -0.221 0.3 0.0 -0.2 0.0
H -0.311 1.791 1.979 -0.311 1.791 1.979 -0.4 0.6 0.6 0.0
H -0.663 1.321 0.314 -0.663 1.321 0.314 1.2 0.0 0.3 0.0
H 2.091 -1.020 0.464 2.091 -1.020 0.464 0.2 -0.9 0.4 0.0
H 1.967 0.506 -0.479 1.967 0.506 -0.479 -0.1 -1.2 1.7 0.0
H 0.342 -2.752 -0.281 0.342 -2.752 -0.281 8.3 0.2 4.3 0.0
H -0.459 -1.674 0.884 -0.459 -1.674 0.884 -25.5 -2.1 -10.4 0.0
H -2.087 -2.889 -0.606 -2.087 -2.889 -0.606 41.0 50.6 -66.0 0.0
H -1.349 -2.105 -2.006 -1.349 -2.105 -2.006 69.3 -32.5 -339.7 0.0

Sum of the work: 24.9 kJ/mol. Energy above the relaxed shape: 23.3 kJ/mol

# O=C(OO)c1ncccc1[N+](=O)[O-]

17
positions, relaxed positions, forces, work
O -1.420 2.361 0.689 -1.326 2.209 0.728 60.0 -185.4 -183.5 13.3
C -1.294 1.380 -0.080 -1.250 1.290 -0.043 352.0 177.7 493.6 8.9
O -2.174 0.944 -0.816 -2.202 0.962 -0.921 -75.6 -297.5 -322.3 15.3
O -3.277 1.656 -0.796 -3.331 1.841 -0.780 -365.0 420.9 164.1 50.1
C -0.163 0.388 -0.191 -0.046 0.412 -0.231 427.4 -52.3 -215.7 28.7
N 0.861 0.774 -1.335 0.776 0.820 -1.197 -1287.2 580.6 338.4 91.4
C 1.835 0.159 -1.363 1.903 0.132 -1.388 1091.3 -563.9 -156.1 46.7
C 2.261 -0.952 -0.593 2.266 -0.978 -0.634 47.8 -299.0 173.9 0.4
C 1.491 -1.539 0.366 1.413 -1.404 0.371 -475.9 908.6 -568.0 78.5
C 0.171 -0.770 0.516 0.240 -0.694 0.562 121.9 221.1 -66.0 11.1
N -0.676 -1.037 1.635 -0.691 -1.136 1.603 -200.1 -210.3 -115.3 13.8
O -1.884 -0.576 1.552 -1.789 -0.604 1.629 321.9 -130.4 151.6 23.0
O -0.196 -1.970 2.317 -0.306 -2.006 2.366 -179.1 154.5 68.2 8.7
H -3.098 2.421 -0.056 -3.020 2.417 -0.050 -5.5 -222.3 -188.6 -0.3
H 2.601 0.468 -2.091 2.543 0.491 -2.183 -22.3 -2.2 -6.7 0.9
H 3.185 -1.527 -0.719 3.191 -1.496 -0.832 7.7 96.9 -59.5 4.9
H 1.694 -2.210 0.976 1.627 -2.257 0.996 180.8 -596.9 491.7 12.9

Sum of the work: 408.2 kJ/mol. Energy above the relaxed shape: 402.6 kJ/mol

# COC(=O)COC(=S)CCC(=O)O

23
positions, relaxed positions, forces, work
C 0.582 3.909 -0.960 0.547 3.914 -0.969 -188.9 29.4 -77.1 3.7
O 0.825 2.571 -1.408 0.842 2.585 -1.423 108.2 59.0 -80.6 1.9
C 0.184 1.605 -0.811 0.167 1.620 -0.798 -235.9 83.7 223.7 4.1
O -0.664 1.819 0.068 -0.660 1.812 0.055 142.8 -66.5 -142.2 1.4
C 0.619 0.286 -1.331 0.632 0.277 -1.313 52.4 -111.3 52.0 1.3
O -0.279 -0.713 -0.788 -0.250 -0.698 -0.795 110.3 56.8 -79.1 2.3
C 0.162 -1.981 -0.734 0.161 -1.970 -0.729 -6.8 -7.7 11.6 0.0
S 1.506 -2.610 -1.435 1.496 -2.573 -1.432 -56.9 43.3 25.8 1.1
C -0.781 -2.710 0.194 -0.770 -2.719 0.181 135.6 -119.0 -9.7 1.3
C -0.383 -2.432 1.666 -0.412 -2.423 1.653 -123.5 -2.4 42.3 1.5
C -0.287 -0.938 1.889 -0.298 -0.937 1.871 -88.9 -114.3 -63.2 1.0
O 0.742 -0.364 2.000 0.747 -0.347 1.981 152.2 103.1 36.3 0.9
O -1.476 -0.349 1.790 -1.493 -0.333 1.850 -72.2 -145.6 52.2 1.0
H 0.801 4.008 0.079 0.799 4.011 0.084 21.2 -0.6 62.9 0.1
H 1.189 4.579 -1.568 1.162 4.568 -1.574 0.5 -32.4 5.3 0.2
H -0.518 4.142 -1.118 -0.507 4.132 -1.110 131.8 -19.4 21.7 0.9
H 0.668 0.279 -2.413 0.637 0.268 -2.401 -32.6 -10.3 -16.6 0.5
H 1.664 0.087 -1.000 1.649 0.093 -0.964 -66.2 4.6 1.6 0.5
H -0.675 -3.788 -0.012 -0.686 -3.785 -0.008 -10.1 42.4 19.3 0.2
H -1.782 -2.418 -0.016 -1.790 -2.387 -0.015 -75.4 38.9 0.3 0.9
H 0.567 -2.894 1.918 0.544 -2.875 1.902 -3.2 2.5 -4.8 0.1
H -1.201 -2.823 2.322 -1.191 -2.834 2.293 70.0 12.9 -47.4 1.0
H -1.351 0.568 1.629 -1.325 0.603 1.659 35.8 152.7 -34.2 2.6

Sum of the work: 28.6 kJ/mol. Energy above the relaxed shape: 28.9 kJ/mol

# COC(=O)c1nccc(F)n1

16
positions, relaxed positions, forces, work
C 2.412 -2.275 -0.160 2.412 -2.275 -0.160 223.9 14.9 -298.2 0.0
O 1.516 -1.183 -0.403 1.516 -1.183 -0.403 29.2 -13.4 -18.9 0.0
C 0.595 -1.022 0.544 0.595 -1.022 0.544 -4.2 -2.8 9.3 0.0
O 0.492 -1.704 1.527 0.492 -1.704 1.527 1.9 -0.1 -2.3 0.0
C -0.325 0.140 0.238 -0.325 0.140 0.238 0.6 0.6 -1.7 0.0
N -1.280 0.362 1.128 -1.280 0.362 1.128 -1.3 0.6 0.1 0.0
C -2.099 1.386 0.859 -2.099 1.386 0.859 2.9 -0.9 -2.1 0.0
C -1.968 2.172 -0.271 -1.968 2.172 -0.271 2.1 -3.0 1.0 0.0
C -0.920 1.818 -1.108 -0.920 1.818 -1.108 -2.4 0.4 0.7 0.0
F -0.720 2.516 -2.216 -0.720 2.516 -2.216 0.4 0.1 0.2 0.0
N -0.098 0.828 -0.887 -0.098 0.828 -0.887 1.5 -1.0 -0.2 0.0
H 3.300 -2.279 -1.253 3.096 -2.279 -1.001 -284.7 -0.4 352.9 73.5
H 2.946 -2.123 0.773 2.946 -2.123 0.773 20.2 5.4 -17.5 0.0
H 1.859 -3.209 -0.107 1.859 -3.209 -0.107 12.6 -2.7 -24.1 0.0
H -2.884 1.575 1.578 -2.884 1.575 1.578 -1.2 0.3 1.6 0.0
H -2.624 2.997 -0.495 -2.624 2.997 -0.495 -1.2 2.1 -0.7 0.0

Sum of the work: 73.5 kJ/mol. Energy above the relaxed shape: 99.3 kJ/mol